# Electron affinities of radicals (calculated, isolated molecules, 298.15 K, from a machine-learned potential, ±0.02 eV)

| radical | anion | electron affinity (eV) |
| --- | --- | --- |
| C#CCC=CCC[NH] | C#CCC=CCC[NH-] | 0.951 |
| C#CCC=CS([CH2])(=O)=O | C#CCC=CS([CH2-])(=O)=O | 2.335 |
| [C]#CCC=CCCN | [C-]#CCC=CCCN | 3.049 |
| [C]#CCC=CO[N+](=O)[O-] | [C-]#CCC=CO[N+](=O)[O-] | 3.331 |
| [C]#CCC=CS(C)(=O)=O | [C-]#CCC=CS(C)(=O)=O | 3.454 |